**Proton affinities of COc1cc(N)nc(C(N)=O)c1, calculated (gas phase, 298.15 K, ±0.02 eV)**

ion formed: atom, proton affinity (eV)
- COc1cc(N)[nH+]c(C(N)=O)c1: N, 10.015
- COc1cc(N)nc(C(N)=[OH+])c1: O, 9.630
- COc1cc([NH3+])nc(C(N)=O)c1: N, 8.964
- C[OH+]c1cc(N)nc(C(N)=O)c1: O, 7.909